Tautomers (computed, isolated molecules, 298.15 K, from a machine-learned potential, ±3 kJ/mol)

tautomer A	tautomer B	ΔH (A to B) (kJ/mol)	ΔG (A to B) (kJ/mol)
C=CC(C#CC)OC(O)=Cc1ccc(C)cc1	C=CC(C#CC)OC(=O)Cc1ccc(C)cc1	-92	-92
C=CC(C#CC)OC(O)=Cc1ccco1	C=CC(C#CC)OC(=O)Cc1ccco1	-73	-76